Computed enthalpies of homolysis (gas phase, 298.15 K, some bonds left out, machine-learned potential, ±1.8 kJ/mol):

Nc1cc(F)on1:

| bond | radicals formed | enthalpy of homolysis (kJ/mol) |
| --- | --- | --- |
| N-H | [NH]c1cc(F)on1 + [H] (hydrogen atom) | 398.6 |
| C-N | [NH2] (amino radical) + Fc1c[c]no1 | 462.5 |
| C-H | Nc1[c]c(F)on1 + [H] (hydrogen atom) | 513.6 |
| C-F | Nc1c[c]on1 + [F] (fluorine atom) | 541.2 |

Nc1cc(O)on1:

| bond | radicals formed | enthalpy of homolysis (kJ/mol) |
| --- | --- | --- |
| O-H | Nc1cc([O])on1 + [H] (hydrogen atom) | 321.8 |
| N-H | [NH]c1cc(O)on1 + [H] (hydrogen atom) | 401.3 |
| C-N | [NH2] (amino radical) + Oc1c[c]no1 | 459.7 |
| C-O | Nc1c[c]on1 + [OH] (hydroxyl radical) | 496.8 |
| C-H | Nc1[c]c(O)on1 + [H] (hydrogen atom) | 512.8 |

Nc1cc(S)on1:

| bond | radicals formed | enthalpy of homolysis (kJ/mol) |
| --- | --- | --- |
| S-H | Nc1cc([S])on1 + [H] (hydrogen atom) | 326.8 |
| C-S | Nc1c[c]on1 + [SH] (sulfanyl radical) | 387.9 |

Nc1ccno1:

| bond | radicals formed | enthalpy of homolysis (kJ/mol) |
| --- | --- | --- |
| N-H | [NH]c1ccno1 + [H] (hydrogen atom) | 363.9 |
| C-N | [NH2] (amino radical) + [c]1ccno1 | 470.5 |
| C-H | Nc1c[c]no1 + [H] (hydrogen atom) | 485.1 |
| C-H | Nc1[c]cno1 + [H] (hydrogen atom) | 509.9 |

Nc1ccon1:

| bond | radicals formed | enthalpy of homolysis (kJ/mol) |
| --- | --- | --- |
| N-H | [NH]c1ccon1 + [H] (hydrogen atom) | 395.6 |
| C-N | [NH2] (amino radical) + [c]1ccon1 | 460.1 |
| C-H | Nc1c[c]on1 + [H] (hydrogen atom) | 493.6 |
| C-H | Nc1[c]con1 + [H] (hydrogen atom) | 507.5 |

O=C(O)Cc1ccno1:

| bond | radicals formed | enthalpy of homolysis (kJ/mol) |
| --- | --- | --- |
| C-C | O=[C]O + [CH2]c1ccno1 | 324.1 |
| C-H | O=C(O)[CH]c1ccno1 + [H] (hydrogen atom) | 361.0 |
| C-C | [CH2]C(=O)O + [c]1ccno1 | 438.9 |
| C-O | O=[C]Cc1ccno1 + [OH] (hydroxyl radical) | 455.7 |
| O-H | [O]C(=O)Cc1ccno1 + [H] (hydrogen atom) | 460.1 |
| C-H | O=C(O)Cc1c[c]no1 + [H] (hydrogen atom) | 484.4 |
| C-H | O=C(O)Cc1[c]cno1 + [H] (hydrogen atom) | 507.2 |

O=C(O)c1cc(O)on1:

| bond | radicals formed | enthalpy of homolysis (kJ/mol) |
| --- | --- | --- |
| O-H | [O]c1cc(C(=O)O)no1 + [H] (hydrogen atom) | 333.9 |
| C-C | O=[C]O + Oc1c[c]no1 | 443.9 |
| C-O | O=[C]c1cc(O)on1 + [OH] (hydroxyl radical) | 459.4 |
| O-H | [O]C(=O)c1cc(O)on1 + [H] (hydrogen atom) | 467.2 |
| C-O | O=C(O)c1c[c]on1 + [OH] (hydroxyl radical) | 500.8 |
| C-H | O=C(O)c1[c]c(O)on1 + [H] (hydrogen atom) | 521.5 |

O=C(O)c1cc(S)no1:

| bond | radicals formed | enthalpy of homolysis (kJ/mol) |
| --- | --- | --- |
| S-H | O=C(O)c1cc([S])no1 + [H] (hydrogen atom) | 356.2 |
| C-S | O=C(O)c1c[c]no1 + [SH] (sulfanyl radical) | 386.7 |
| C-C | O=[C]O + Sc1c[c]on1 | 452.4 |
| C-O | O=[C]c1cc(S)no1 + [OH] (hydroxyl radical) | 459.4 |
| O-H | [O]C(=O)c1cc(S)no1 + [H] (hydrogen atom) | 467.8 |
| C-H | O=C(O)c1[c]c(S)no1 + [H] (hydrogen atom) | 514.4 |